**Starfish cut from lithium fluoride, Li17F17, heated, 1.5 ps at each temperature, calculated**

temperature (K)	bonds left from before heating	pieces	outcome
300	96%	1	bends but holds
700	86%	1	bends but holds
1100	61%	1	loses its order
1600	45%	1	loses its order
2200	31%	1	loses its order